Computed bond dissociation enthalpies of CC(=O)CC1NC(=O)C1c1ccco1 (isolated molecules, 298.15 K, machine-learned potential, ±2 kJ/mol)

bond	radicals formed	bond dissociation enthalpy (kJ/mol)
C-H	CC(=O)CC1NC(=O)[C]1c1ccco1 + [H]	355.0
C-C	C[C]=O + [CH2]C1NC(=O)C1c1ccco1	356.8
C-C	[CH3] + O=[C]CC1NC(=O)C1c1ccco1	360.1
C-C	[CH2]C(C)=O + O=C1N[CH]C1c1ccco1	365.3
C-H	CC(=O)[CH]C1NC(=O)C1c1ccco1 + [H]	396.2
C-H	[CH2]C(=O)CC1NC(=O)C1c1ccco1 + [H]	406.0
C-H	CC(=O)C[C]1NC(=O)C1c1ccco1 + [H]	410.2
N-H	CC(=O)CC1[N]C(=O)C1c1ccco1 + [H]	459.0
C-C	CC(=O)CC1[CH]C(=O)N1 + [c]1ccco1	476.1
C-H	CC(=O)CC1NC(=O)C1c1cc[c]o1 + [H]	501.3
C-H	CC(=O)CC1NC(=O)C1c1c[c]co1 + [H]	501.9
C-H	CC(=O)CC1NC(=O)C1c1[c]cco1 + [H]	506.8